# Enthalpies of isomers, computed (isolated molecules, 298.15 K)

## C13H20N4Si (±1.2 kJ/mol)

isomer: relative enthalpy (kJ/mol)
C[Si](C)(C)[C@@H](N)[C@@H]1C[C@@H](C#N)Cc2ncncc21: 0.0
C[Si](C)(C)[C@@H](N)[C@@H]1C[C@H](C#N)Cc2ncncc21: 0.0
C[Si](C)(C)[C@@H](N)[C@H]1C[C@@H](C#N)Cc2ncncc21: 3.0
C[Si](C)(C)[C@@H](N)[C@H]1C[C@H](C#N)Cc2ncncc21: 3.1

## C16H14FN (±3 kJ/mol)

N#Cc1ccc(CCCc2ccc(F)cc2)cc1: 0.0
Nc1ccc(/C=C/C=C/c2ccc(F)cc2)cc1: 48.3
Cc1ccc(/N=C/C=C/c2ccc(F)cc2)cc1: 60.9
Nc1ccc(CC=C=Cc2ccc(F)cc2)cc1: 126.1
Fc1ccc(/C(=C\c2ccncc2)C2CC2)cc1: 132.3

## C14H21BrF3NO (±1.3 kJ/mol)

O=C([C@@H]1CC[C@@H](Br)C1)[C@@H]1CCCCN(CC(F)(F)F)C1: 0.0
O=C([C@@H]1CCCCN(CC(F)(F)F)C1)[C@H]1CC[C@H](Br)C1: 3.0
O=C([C@@H]1CCCCN(CC(F)(F)F)C1)[C@H]1CC[C@@H](Br)C1: 11.4
O=C([C@@H]1CC[C@H](Br)C1)[C@@H]1CCCCN(CC(F)(F)F)C1: 11.9